# Computed reaction energies (gas phase, 298.15 K, ±1.1 kcal/mol)

reaction,type,reaction enthalpy (kcal/mol),ΔG (kcal/mol)
CC(C)CCCc1cnnnc1NS(=O)(=O)c1ncccn1 + C (methane) = CC (ethane) + CCCCCc1cnnnc1NS(=O)(=O)c1ncccn1,exchange of groups with methane,4.5,2.9